Reaction enthalpies from bond strengths (calculated, gas phase, 298.15 K, bond dissociation enthalpies in kJ/mol, machine-learned potential, ±2 kJ/mol):

CC(C)(C)c1cccc(C=O)n1 + ClCl (chlorine) -> CC(C)(Cl)c1cccc(C=O)n1 + CCl (chloromethane)
Broken: C-C in CC(C)(C)c1cccc(C=O)n1 318, Cl-Cl in ClCl (chlorine) 242
Formed: C-Cl in CC(C)(Cl)c1cccc(C=O)n1 301, C-Cl in CCl (chloromethane) 350
ΔH = 560 - 651 = -91 kJ/mol

CN=Cc1ccc([N+](=O)[O-])cc1 + CCl (chloromethane) -> C[N+](=O)[O-] (nitromethane) + CN=Cc1ccc(Cl)cc1
Broken: N-C in CN=Cc1ccc([N+](=O)[O-])cc1 307, C-Cl in CCl (chloromethane) 350
Formed: N-C in C[N+](=O)[O-] (nitromethane) 253, C-Cl in CN=Cc1ccc(Cl)cc1 406
ΔH = 657 - 659 = -2 kJ/mol